Conformers, calculated (isolated molecules, atoms numbered as in the SMILES, hydrogens last, ±0.4 kJ/mol)

C/C(O)=C/C1CC1

{"conformer": "1", "shape": "C1-C2-O3-H11 178°; C2-C4-C5-C6 57°", "delta_e_kj_per_mol": 0.0}
{"conformer": "2", "shape": "C1-C2-O3-H11 1°; C2-C4-C5-C6 145°", "delta_e_kj_per_mol": 9.4}
{"conformer": "3", "shape": "C1-C2-O3-H11 -1°; C2-C4-C5-C6 -37°", "delta_e_kj_per_mol": 17.0}
{"conformer": "4", "shape": "C1-C2-O3-H11 180°; C2-C4-C5-C6 -36°", "delta_e_kj_per_mol": 18.8}

C/C(O)=C\C1CC1

{"conformer": "1", "shape": "C1-C2-O3-H11 180°; C2-C4-C5-C6 -127°", "delta_e_kj_per_mol": 0.0}
{"conformer": "2", "shape": "C1-C2-O3-H11 2°; C2-C4-C5-C6 -128°", "delta_e_kj_per_mol": 6.8}
{"conformer": "3", "shape": "C1-C2-O3-H11 180°; C2-C4-C5-C6 -37°", "delta_e_kj_per_mol": 13.1}
{"conformer": "4", "shape": "C1-C2-O3-H11 0°; C2-C4-C5-C6 -37°", "delta_e_kj_per_mol": 19.9}